**Proton affinities (computed, isolated molecules, 298.15 K, ±0.5 kcal/mol)**

CN(c1ccccc1S(N)(=O)=O)C(F)F:

ion formed	atom	proton affinity (kcal/mol)
C[NH+](c1ccccc1S(N)(=O)=O)C(F)F	N	213.0

COC(C)(O)CO:

ion formed	atom	proton affinity (kcal/mol)
C[OH+]C(C)(O)CO	O	199.3
COC(C)(O)C[OH2+]	O	194.6

CC#CC1CC1S:

ion formed	atom	proton affinity (kcal/mol)
CC#CC1CC1[SH2+]	S	194.9

COc1ccc2ccc(CO)nc2c1:

ion formed	atom	proton affinity (kcal/mol)
COc1ccc2ccc(CO)[nH+]c2c1	N	234.9
C[OH+]c1ccc2ccc(CO)nc2c1	O	184.7